# Calculated geometry (gas phase, Å, at the energy minimum)

## CCO[C@@H]1NCCCCC[C@H]1F, C9H18FNO

Rotational constants (GHz): 1.413, 0.675, 0.506

30
CCO[C@@H]1NCCCCC[C@H]1F C9H18FNO
F -1.5016 -1.3109 1.7544
H 2.9989 1.3819 -0.1159
H 0.2600 -2.6981 -2.3517
C -0.5272 -0.4268 1.2741
N -0.2373 0.7717 -0.8884
O -0.0782 -1.6198 -0.6906
H -0.6760 -1.2363 -2.6362
C -0.7002 -0.4277 -0.2416
C 1.3884 2.1975 1.0839
H -1.3848 1.5417 1.3546
H -1.7801 -0.4730 -0.4143
C -0.7183 0.9179 1.9512
C -1.8183 -2.8865 -1.8239
H 1.3246 1.7826 -1.7484
H 1.6118 0.0433 -1.6527
C 0.5757 1.6686 2.2646
H 0.4308 -0.8747 1.5381
H 0.3176 2.5129 2.9069
C 1.1968 0.9029 -1.1157
H 0.7675 2.8705 0.4885
H -1.2200 0.7067 2.8963
C -0.5412 -2.0796 -1.9499
H 2.0677 0.1714 0.7140
H -1.6633 -3.7192 -1.1411
H -2.6382 -2.2814 -1.4397
C 1.9807 1.1153 0.1724
H -0.7387 0.9130 -1.7515
H -2.1143 -3.2792 -2.7967
H 2.2002 2.8001 1.4949
H 1.2171 1.0151 2.8644

## CCO[C@@H]1NCCN1/C=C/c1c[nH]cc1OC(F)(F)F, C12H16F3N3O2

Rotational constants (GHz): 0.492, 0.232, 0.168

36
CCO[C@@H]1NCCN1/C=C/c1c[nH]cc1OC(F)(F)F C12H16F3N3O2
H 1.7264 0.3721 -4.6096
C 1.1608 -2.8913 -0.1615
H 0.0108 1.9449 -3.6819
C -0.8631 0.1109 0.6495
N 0.5099 -2.8264 4.0528
C 0.2044 0.9733 -3.2230
O 0.0185 -2.8431 0.5504
F 1.9376 -3.9197 0.1917
C -0.0602 -1.2984 2.5179
H 0.1150 -0.8243 4.6852
H 0.0757 3.8067 -0.8501
O 0.0902 1.0790 -1.8110
C -0.9375 3.5296 -0.5698
H -1.9275 0.7132 -1.8488
F 1.8933 -1.7894 -0.0444
H 2.3384 1.1812 -3.1616
H -1.5045 4.4387 -0.3891
F 0.8298 -3.0449 -1.4346
H 1.7679 -0.4870 -3.0619
H 0.7345 -3.2409 4.9359
N -1.2470 1.2940 0.0555
H -2.5472 2.8604 -1.6417
C -0.9119 2.5806 0.6433
H -0.9550 -0.7502 0.0029
C 0.5094 -3.4878 2.8592
C -0.4345 -0.0275 1.9169
C 1.5954 0.4785 -3.5336
N -1.5399 2.7676 -1.6758
C -1.2086 1.3940 -1.3803
H -0.3596 0.8429 2.5564
H -1.6399 2.8501 1.4109
C 0.1707 -1.5127 3.8615
H 0.0790 2.5526 1.1055
C 0.1680 -2.5646 1.9063
H 0.7501 -4.5305 2.7706
H -0.5494 0.2685 -3.5937

## CCO[C@@H]1NCCN1/C=C\c1c[nH]cc1OC(F)(F)F, C12H16F3N3O2

Rotational constants (GHz): 0.631, 0.148, 0.144

36
CCO[C@@H]1NCCN1/C=C\c1c[nH]cc1OC(F)(F)F C12H16F3N3O2
H 1.0312 2.6140 2.9841
C -0.5304 -0.3404 -1.7779
H 0.3270 2.0795 -0.7811
H 0.0217 -1.2855 2.2211
C 1.4261 0.8956 2.0503
H 0.9096 3.9721 1.1666
N 0.7901 0.7262 0.7580
F 0.6759 -2.4143 -5.4869
H 1.4399 -1.2093 -1.9291
H 2.3454 -0.5352 0.1335
F 0.0707 -3.0627 -3.5238
N 1.6481 2.3145 2.2405
O -0.1603 -0.9386 -4.1596
H -3.6640 0.2772 -1.6756
H -0.7032 2.2234 0.6537
C -0.9885 -0.5807 -3.1030
O 0.6195 0.4710 3.1191
F -1.4129 -2.5826 -4.9956
C -0.4327 -1.2742 4.3294
C 0.3147 2.0352 0.3047
H 0.0098 -0.9274 5.2610
C -1.6574 0.0480 -1.0765
C 0.4603 -0.9391 3.1608
C -2.3330 -0.3377 -3.1852
H -1.4043 -0.7988 4.2107
C -0.2128 -2.2321 -4.5268
H -1.7748 0.2968 -0.0380
H -0.5788 -2.3513 4.3924
C 1.3699 -0.1550 -0.1512
H 2.2022 3.0737 0.3639
H 2.3588 0.3174 2.0596
C 0.8227 -0.5792 -1.3046
N -2.7253 0.0398 -1.9313
H 1.4419 -1.4135 3.2704
C 1.3067 2.9770 0.9790
H -3.0139 -0.4033 -4.0128

## CCO[C@@H]1NCN[C@@H]1NC(=O)[C@@H]1CCNCN1, C10H21N5O2

Rotational constants (GHz): 0.771, 0.260, 0.227

38
CCO[C@@H]1NCN[C@@H]1NC(=O)[C@@H]1CCNCN1 C10H21N5O2
C 1.2571 1.0343 3.1512
C -1.3863 1.8039 2.4863
C -1.3463 0.2107 0.5717
H 2.3355 1.1331 3.0420
H 1.1053 -0.1743 1.5349
H -1.0460 -0.3153 2.5898
H -1.4188 -1.7873 -1.8916
N -0.2445 1.1746 -2.7722
N 0.7042 2.2999 3.5862
H 0.4599 0.5923 -4.6515
C -0.6514 -1.0693 -2.1879
H 2.6912 -3.9199 -1.2876
C -0.9925 0.3796 -1.8046
H 0.7340 1.1266 -2.5054
H 1.0492 0.2326 3.8865
N -0.6700 0.7573 -0.4629
C 1.0122 -2.6988 -1.8306
C -0.4000 0.4230 -4.0079
C 2.3207 -2.9115 -1.1096
H 0.2434 1.1271 -0.2467
H 2.1929 -2.7757 -0.0366
N -0.5231 -1.0073 -3.6301
H 3.0669 -2.2014 -1.4615
H -1.2992 0.7586 -4.5275
O -2.3676 -0.4459 0.4370
C -0.7331 2.1798 3.8049
H -1.3071 -1.4486 -4.0854
H 0.2560 -3.4127 -1.4836
H 1.1674 2.5936 4.4351
O 0.5699 -1.3803 -1.5561
H -1.1168 3.1342 4.1616
H -1.2280 2.6082 1.7671
N 0.6889 0.6939 1.8536
H -0.9729 1.4133 4.5584
H -2.4577 1.6497 2.6125
C -0.7619 0.5214 1.9383
H 1.1296 -2.8273 -2.9086
H -2.0611 0.5276 -1.9693

## CCO[C@@H]1NCc2ccc(S(C)(=O)=O)c(NN)c2S1, C11H17N3O3S2

Rotational constants (GHz): 0.821, 0.158, 0.141

36
CCO[C@@H]1NCc2ccc(S(C)(=O)=O)c(NN)c2S1 C11H17N3O3S2
H -1.5969 3.3066 -0.6166
H -3.7792 2.1349 -0.7644
N 0.7436 -2.1750 0.5870
C 2.2092 -2.5621 3.1006
H 3.6790 -1.6707 4.3882
H -4.2721 0.9710 -2.0399
H 2.0933 -3.4229 2.4406
H 0.7704 3.2421 0.2201
S 0.7386 0.5253 1.2788
C -0.9970 0.2404 -2.9269
H 1.4176 -2.6003 3.8571
H -1.4532 0.1627 -3.9025
C -0.0814 -0.6933 -2.4790
H 0.2012 -1.5285 -3.1048
C 1.3460 -1.6384 -0.6356
C 0.1043 0.4965 -0.3703
H -0.0375 2.8464 1.5918
O 2.0694 -1.3605 2.3431
H -0.2227 -2.4221 0.4185
C 0.8368 -1.2811 1.6919
H 0.0219 -1.5015 2.3864
H 4.3497 -2.5060 2.9842
C -1.3323 1.3244 -2.1202
C 0.4672 -0.5674 -1.2057
C -0.7668 1.5068 -0.8388
C 3.5724 -2.5412 3.7446
H 3.7145 -3.4386 4.3449
C -3.9984 1.9990 -1.8212
H -4.7791 2.6852 -2.1425
S -2.5624 2.4164 -2.7624
N -1.1194 2.6097 -0.0633
N -0.1267 3.2914 0.6914
O -2.8086 2.0643 -4.1277
H 2.3259 -1.2436 -0.3628
O -2.2140 3.7729 -2.4306
H 1.4866 -2.4430 -1.3540